# Isomers (calculated, isolated molecules, 298.15 K)

## C8H13ClFN5OS (±0.3 kcal/mol)

isomer,relative enthalpy (kcal/mol)
NN[C@]1(Cl)CCNC[C@]1(F)Sc1cnc(O)[nH]1,0.9
NN[C@]1(Cl)CCNC[C@@]1(F)Sc1cnc(O)[nH]1,0.0

## C10H7BrN2 (±0.6 kcal/mol)

isomer,relative enthalpy (kcal/mol)
N#Cc1ccc(/C=C/C=N/Br)cc1,30.6
N#Cc1ccc([C@H](C#N)CBr)cc1,3.7
N#CC[C@H](Br)c1ccc(C#N)cc1,2.0
Brc1ncccc1-c1ccncc1,0.0

## C17H25NO2 (±0.9 kcal/mol)

isomer,relative enthalpy (kcal/mol)
C=CCc1ccc(NCC2CCOCC2)c(CCO)c1,47.0
Cc1cccc(NC(=O)C[C@H]2CCC[C@@H]2CCO)c1C,8.2
CC(C)(C)c1ccc(NC(=O)[C@H]2CCCC[C@H]2O)cc1,0.0

## C14H22O3 (±0.3 kcal/mol)

isomer,relative enthalpy (kcal/mol)
O=C(CC1CCCC1)[C@@H]1CCCC[C@@H]1C(=O)O,2.6
O=C(O)[C@H]1CCCC[C@@H]1C(=O)CC1CCCC1,0.0